**Computed conformers of CS(=O)(=O)C(=O)/C=C\[C@@H](O)Cc1ccccc1 (gas phase, atoms numbered as in the SMILES, hydrogens last, ±0.4 kJ/mol)**

| conformer | shape | relative energy (kJ/mol) |
| --- | --- | --- |
| 1 | C1-S2-C5-O6 3°; S2-C5-C7-C8 -171°; C7-C8-C9-O10 158°; C8-C9-O10-H24 177°; C8-C9-C11-C12 179° | 0.00 |
| 2 | C1-S2-C5-O6 13°; S2-C5-C7-C8 165°; C7-C8-C9-O10 151°; C8-C9-O10-H24 -69°; C8-C9-C11-C12 72° | 2.60 |
| 3 | C1-S2-C5-O6 0°; S2-C5-C7-C8 -171°; C7-C8-C9-O10 151°; C8-C9-O10-H24 76°; C8-C9-C11-C12 -64° | 5.13 |
| 4 | C1-S2-C5-O6 19°; S2-C5-C7-C8 -23°; C7-C8-C9-O10 107°; C8-C9-O10-H24 -77°; C8-C9-C11-C12 61°; hydrogen bond O10-H···O3 2.08 Å | 5.26 |
| 5 | C1-S2-C5-O6 14°; S2-C5-C7-C8 92°; C7-C8-C9-O10 -12°; C8-C9-O10-H24 -72°; C8-C9-C11-C12 59°; hydrogen bond O10-H···O4 1.89 Å | 5.80 |